# Reaction enthalpies from bond strengths, computed (gas phase, 298.15 K, bond dissociation enthalpies in kJ/mol, ±2 kJ/mol)

c1cc2c(s1)CCC2 + CCl -> CC1CCc2sccc21 + Cl
Broken: C-H in c1cc2c(s1)CCC2 368, C-Cl in CCl 350
Formed: C-C in CC1CCc2sccc21 327, H-Cl in Cl 431
ΔH = 718 - 758 = -40 kJ/mol